**Computed vibrations of C(=C/c1ccccc1)/Cc1cnn[nH]1, C11H11N3 (gas phase, harmonic)**

Vibrational wavenumbers, cm⁻¹: 24, 42, 54, 104, 116, 208, 240, 312, 343, 412, 444, 481, 518, 617, 626, 643, 674, 700, 717, 731, 768, 807, 822, 846, 869, 926, 944, 991, 992, 996, 1011, 1015, 1019, 1050, 1066, 1087, 1098, 1129, 1174, 1184, 1199, 1218, 1237, 1270, 1306, 1317, 1345, 1354, 1388, 1426, 1461, 1478, 1491, 1531, 1618, 1622, 1649, 1691, 3074, 3120, 3153, 3174, 3176, 3181, 3192, 3200, 3212, 3275, 3607
Zero-point energy: 530.9 kJ/mol
Entropy at 298.15 K (vibrations below 60 cm^-1 counted as 60): 449.8 J/(mol K)
Rotational constants (GHz): 1.248, 0.467, 0.401